Calculated conformers of CC#C/C=C/C=C\C=C\Oc1ccccc1 (gas phase, atoms numbered as in the SMILES, hydrogens last, machine-learned potential, ±0.1 kcal/mol)

| conformer | shape | energy above the lowest (kcal/mol) |
| --- | --- | --- |
| 1 | C4-C5-C6-C7 180°; C6-C7-C8-C9 180°; C8-C9-O10-C11 -155°; C9-O10-C11-C12 30° | 0.00 |
| 2 | C4-C5-C6-C7 179°; C6-C7-C8-C9 -179°; C8-C9-O10-C11 -1°; C9-O10-C11-C12 -84° | 0.35 |
| 3 | C4-C5-C6-C7 -170°; C6-C7-C8-C9 42°; C8-C9-O10-C11 158°; C9-O10-C11-C12 155° | 2.81 |
| 4 | C4-C5-C6-C7 175°; C6-C7-C8-C9 -41°; C8-C9-O10-C11 150°; C9-O10-C11-C12 -30° | 2.97 |